## Computed bond dissociation enthalpy by substituent (gas phase, 298.15 K, ±3 kJ/mol)

{"substituent": "cyclopropyl", "molecule": "CC(C)(C)c1ccc2cc(C3CC3)oc2c1", "product": "CC(C)(C)c1[c]c2oc(C3CC3)cc2cc1 + [H]", "bond_dissociation_enthalpy_kj_per_mol": 473}
{"substituent": "dimethylamino", "molecule": "CN(C)c1cc2ccc(C(C)(C)C)cc2o1", "product": "CN(C)c1cc2ccc(C(C)(C)C)[c]c2o1 + [H]", "bond_dissociation_enthalpy_kj_per_mol": 475}
{"substituent": "acetamido", "molecule": "CC(=O)Nc1cc2ccc(C(C)(C)C)cc2o1", "product": "CC(=O)Nc1cc2ccc(C(C)(C)C)[c]c2o1 + [H]", "bond_dissociation_enthalpy_kj_per_mol": 475}
{"substituent": "aminomethyl", "molecule": "CC(C)(C)c1ccc2cc(CN)oc2c1", "product": "CC(C)(C)c1[c]c2oc(CN)cc2cc1 + [H]", "bond_dissociation_enthalpy_kj_per_mol": 475}
{"substituent": "hydroxymethyl", "molecule": "CC(C)(C)c1ccc2cc(CO)oc2c1", "product": "CC(C)(C)c1[c]c2oc(CO)cc2cc1 + [H]", "bond_dissociation_enthalpy_kj_per_mol": 476}
{"substituent": "H", "molecule": "CC(C)(C)c1ccc2ccoc2c1", "product": "CC(C)(C)c1[c]c2occc2cc1 + [H]", "bond_dissociation_enthalpy_kj_per_mol": 476}
{"substituent": "methoxy", "molecule": "COc1cc2ccc(C(C)(C)C)cc2o1", "product": "COc1cc2ccc(C(C)(C)C)[c]c2o1 + [H]", "bond_dissociation_enthalpy_kj_per_mol": 476}
{"substituent": "acetoxy", "molecule": "CC(=O)Oc1cc2ccc(C(C)(C)C)cc2o1", "product": "CC(=O)Oc1cc2ccc(C(C)(C)C)[c]c2o1 + [H]", "bond_dissociation_enthalpy_kj_per_mol": 476}
{"substituent": "acetyl", "molecule": "CC(=O)c1cc2ccc(C(C)(C)C)cc2o1", "product": "CC(=O)c1cc2ccc(C(C)(C)C)[c]c2o1 + [H]", "bond_dissociation_enthalpy_kj_per_mol": 477}
{"substituent": "ethynyl", "molecule": "C#Cc1cc2ccc(C(C)(C)C)cc2o1", "product": "C#Cc1cc2ccc(C(C)(C)C)[c]c2o1 + [H]", "bond_dissociation_enthalpy_kj_per_mol": 477}
{"substituent": "fluoro", "molecule": "CC(C)(C)c1ccc2cc(F)oc2c1", "product": "CC(C)(C)c1[c]c2oc(F)cc2cc1 + [H]", "bond_dissociation_enthalpy_kj_per_mol": 477}
{"substituent": "trifluoromethyl", "molecule": "CC(C)(C)c1ccc2cc(C(F)(F)F)oc2c1", "product": "CC(C)(C)c1[c]c2oc(C(F)(F)F)cc2cc1 + [H]", "bond_dissociation_enthalpy_kj_per_mol": 478}